Tautomeric equilibria (computed, isolated molecules, 298.15 K, from a machine-learned potential, ±0.6 kcal/mol)

tautomer A: tautomer B, ΔH (A to B) (kcal/mol), ΔG (A to B) (kcal/mol), B at equilibrium (%)
C=C(O)NCOC1=CC=CC(=O)C1: CC(=O)NCOc1cccc(O)c1, -42.8, -42.1, >99
CC(O)=NCOC1=CC=CC(=O)C1: CC(=O)NCOc1cccc(O)c1, -29.0, -28.5, >99
C=C(O)NCOc1cccc(O)c1: CC(=O)NCOc1cccc(O)c1, -26.5, -26.6, >99
CC(O)=NCOc1cccc(O)c1: CC(=O)NCOc1cccc(O)c1, -12.5, -13.2, >99
C=C(O)OCNc1cccc(C(=O)OC)c1: COC(=O)c1cccc(NCOC(C)=O)c1, -27.9, -28.4, >99
CP(C)C1=CC(=C2C=CC(=N)C=C2)ON1: CP(C)c1cc(-c2ccc(N)cc2)on1, -40.5, -40.7, >99
CP(C)c1cc(C2=CCC(=N)C=C2)on1: CP(C)c1cc(-c2ccc(N)cc2)on1, -27.6, -27.2, >99
CP(C)C1=NOC(=C2C=CC(=N)C=C2)C1: CP(C)c1cc(-c2ccc(N)cc2)on1, -33.5, -33.5, >99
CN(C)CC(O)=NCC(=O)O: CN(C)CC(=O)NCC(=O)O, -11.9, -12.1, >99
CN(C)CC(=O)NC=C(O)O: CN(C)CC(=O)NCC(=O)O, -18.7, -19.4, >99
CN(C)C=C(O)NC=C(O)O: CN(C)CC(=O)NCC(=O)O, -44.4, -44.1, >99
CN(C)CC(O)=NC=C(O)O: CN(C)CC(=O)NCC(=O)O, -30.5, -30.7, >99